## Calculated electron affinities of radicals (gas phase, 298.15 K, ±2 kJ/mol)

radical	anion	electron affinity (kJ/mol)
C=CCSC=C[CH]C(C)=O	C=CCSC=C[CH-]C(C)=O	190.1
[CH2]C(=O)CC=CSCC=C	C=CCSC=CCC([CH2-])=O	194.9
C=CCSC=CC[O]	C=CCSC=CC[O-]	208.4
C=CCSC=CCC[O]	C=CCSC=CCC[O-]	218.3